Tautomeric equilibria, calculated (gas phase, 298.15 K, ±0.02 eV)

tautomer A: tautomer B, ΔH (A to B) (eV), ΔG (A to B) (eV), B at equilibrium (%)
NCC(=O)Nc1cccc(CN)c1: NC=C(O)Nc1cccc(CN)c1, 1.030, 1.017, <1
NCC(=O)Nc1cccc(CN)c1: NCC(O)=Nc1cccc(CN)c1, 0.592, 0.587, <1
NCC(=O)Nc1cccc(CN)c1: N=CC(O)Nc1cccc(CN)c1, 0.991, 0.989, <1
CSCC(=O)Nc1cccc(CO)c1: CSCC(O)=Nc1cccc(CO)c1, 0.582, 0.588, <1
CSCC(=O)Nc1cccc(CO)c1: CSC=C(O)Nc1cccc(CO)c1, 0.870, 0.870, <1
CC(=O)OOC(=O)COC(F)(F)F: C=C(O)OOC(=O)COC(F)(F)F, 1.013, 1.058, <1
CC(=O)OOC(=O)COC(F)(F)F: CC(=O)OOC(O)=COC(F)(F)F, 0.859, 0.851, <1
CC(=O)OC=CBr: C=C(O)OC=CBr, 1.134, 1.155, <1
O=C(C=CCc1ccccc1)CCO: OCC=C(O)CC=Cc1ccccc1, 0.455, 0.435, <1
O=C(C=CCc1ccccc1)CCO: OCC=C(O)C=CCc1ccccc1, 0.396, 0.401, <1
O=C(C=CCc1ccccc1)CCO: OCCC(O)=CC=Cc1ccccc1, 0.215, 0.219, <1
O=C(C=CCc1ccccc1)CCO: O=C(CC=Cc1ccccc1)CCO, -0.009, -0.024, 72
CC(CCCN)C(=O)N=[N+]=[N-]: CC(CCCN)=C(O)N=[N+]=[N-], 0.558, 0.610, <1
O=C1C=CC=CC1CCl: Oc1ccccc1CCl, -0.881, -0.853, >99
O=C1C=CC=CC1CCl: O=C1CC=CC=C1CCl, -0.104, -0.123, >99
CC(=O)NN1CC(C#N)CC1=O: C=C(O)NN1CC(C#N)C=C1O, 1.953, 1.996, <1
CC(=O)NN1CC(C#N)CC1=O: CC(=O)NN1CC(C#N)C=C1O, 1.056, 1.079, <1
CC(=O)NN1CC(C#N)CC1=O: CC(O)=NN1CC(C#N)CC1=O, 0.158, 0.209, <1
CC(=O)NN1CC(C#N)CC1=O: C=C(O)NN1CC(C#N)CC1=O, 1.013, 1.053, <1